# Bond dissociation enthalpy by substituent (calculated, gas phase, 298.15 K, ±0.5 kcal/mol)

substituent: molecule; product; bond dissociation enthalpy (kcal/mol)
ethyl: CCCOC(=O)c1cccc(S)c1; CCCOC(=O)c1c[c]cc(S)c1 + [H]; 112.9
acetamido: CC(=O)NCOC(=O)c1cccc(S)c1; CC(=O)NCOC(=O)c1c[c]cc(S)c1 + [H]; 113.1
methyl: CCOC(=O)c1cccc(S)c1; CCOC(=O)c1c[c]cc(S)c1 + [H]; 113.0
chloro: O=C(OCCl)c1cccc(S)c1; O=C(OCCl)c1c[c]cc(S)c1 + [H]; 113.2
cyano: N#CCOC(=O)c1cccc(S)c1; N#CCOC(=O)c1c[c]cc(S)c1 + [H]; 113.3

methylthio: CSCCCF; [CH2]SC + [CH2]CF; 82.7
chloro: FCCCCl; [CH2]CF + [CH2]Cl; 89.7
mercapto: FCCCS; [CH2]CF + [CH2]S; 84.4
methoxycarbonyl: COC(=O)CCCF; [CH2]C(=O)OC + [CH2]CF; 87.6
cyclobutyl: FCCCC1CCC1; [CH2]CF + [CH2]C1CCC1; 89.4

allyl: C=CCC(=C)COC=C; C=CCC(=C)C[O] + [CH]=C; 100.9
ethyl: C=COCC(=C)CC; [CH]=C + C=C(CC)C[O]; 100.8
phenoxy: C=COCC(=C)Oc1ccccc1; [CH]=C + C=C(C[O])Oc1ccccc1; 101.4
bromo: C=COCC(=C)Br; [CH]=C + C=C(Br)C[O]; 100.5
benzyl: C=COCC(=C)Cc1ccccc1; [CH]=C + C=C(C[O])Cc1ccccc1; 101.0